Computed geometry and vibrations (gas phase, Å, at the energy minimum)

**CO[C@@H](N)CN(O)c1cnc(C)c2cc(C)cnc12, C13H18N4O2**

37
C13H18N4O2
H -2.502 4.752 -0.719
H -0.245 1.289 -5.203
C 0.413 -2.356 2.280
C -1.405 2.982 -0.209
H -1.119 2.369 1.842
H 1.185 -4.256 3.936
C -0.498 1.398 -1.789
H -0.117 2.788 -4.271
C 0.561 -0.635 -0.977
C -0.957 2.099 0.803
H -1.480 3.251 -2.321
H -1.391 4.955 0.635
H -1.655 1.935 -4.349
H -0.909 -1.342 0.959
C -0.093 -2.055 0.877
C 1.977 -3.766 3.363
H 0.119 -0.773 3.514
H -0.433 -2.964 0.373
C -0.177 0.974 -3.114
O 1.798 -2.492 -0.429
C 0.842 -0.926 -2.291
H 1.392 -1.819 -2.538
N -0.345 0.956 0.594
C -0.574 1.798 -4.303
H -0.388 -2.824 2.864
N 0.479 -0.139 -3.339
H -2.901 4.086 0.865
C -1.164 2.611 -1.508
O 1.468 -3.297 2.128
C -2.089 4.264 0.161
N 0.873 -1.187 2.987
H 1.190 -0.498 2.314
C -0.115 0.590 -0.698
N 0.984 -1.440 0.096
H 2.137 -2.888 0.387
H 2.751 -4.491 3.131
H 2.389 -2.948 3.950

Vibrational wavenumbers, cm⁻¹: 37, 44, 61, 66, 94, 106, 116, 152, 165, 166, 173, 192, 210, 220, 248, 302, 313, 333, 353, 374, 399, 436, 462, 483, 500, 508, 517, 530, 558, 586, 637, 667, 670, 708, 751, 782, 824, 857, 860, 905, 918, 930, 940, 953, 966, 988, 1022, 1052, 1057, 1070, 1087, 1093, 1120, 1138, 1154, 1185, 1202, 1224, 1230, 1252, 1278, 1293, 1309, 1337, 1376, 1382, 1392, 1397, 1414, 1424, 1431, 1434, 1459, 1468, 1472, 1490, 1493, 1494, 1496, 1508, 1516, 1528, 1536, 1618, 1622, 1654, 1664, 3005, 3015, 3033, 3035, 3041, 3095, 3104, 3107, 3130, 3138, 3142, 3152, 3156, 3185, 3242, 3499, 3602, 3690
Zero-point energy: 806 kJ/mol
Entropy at 298.15 K (vibrations below 60 cm^-1 counted as 60): 583.1 J/(mol K)
Rotational constants (GHz): 0.650, 0.237, 0.178

**CSCC(=S)OCB(O)O, C4H9BO3S2**

19
C4H9BO3S2
O -1.080 -0.225 1.641
H 1.145 1.877 0.728
H 0.286 -2.797 -0.071
H -1.469 -2.758 -0.287
H 1.512 3.096 -0.519
C 0.568 -0.405 -1.100
O -0.673 -2.379 2.490
O -0.537 -1.135 -1.020
S -0.601 2.026 -0.938
H -0.825 -1.931 3.324
C 0.309 0.811 -1.936
H 0.286 3.431 0.719
B -0.777 -1.531 1.434
H -1.144 0.314 0.842
H 1.236 1.248 -2.292
H -0.344 0.564 -2.772
C -0.598 -2.166 -0.011
C 0.731 2.659 0.097
S 1.976 -0.699 -0.329

Vibrational wavenumbers, cm⁻¹: 46, 51, 85, 99, 106, 162, 183, 249, 277, 294, 350, 386, 438, 491, 585, 604, 614, 700, 717, 740, 763, 780, 866, 910, 982, 991, 1022, 1050, 1072, 1144, 1228, 1258, 1265, 1290, 1360, 1367, 1402, 1454, 1458, 1470, 1472, 1488, 3049, 3074, 3081, 3131, 3146, 3151, 3157, 3710, 3859
Zero-point energy: 375 kJ/mol
Entropy at 298.15 K (vibrations below 60 cm^-1 counted as 60): 454.8 J/(mol K)
Rotational constants (GHz): 1.339, 0.690, 0.600

**C=C[C@@H](CC(C)=O)OC/C=C/c1ccc(C)cc1, C16H20O2**

38
C16H20O2
C -2.995 -0.864 0.589
C -2.706 0.784 -2.851
H -0.472 -0.339 -3.334
C 4.741 1.262 3.478
C 1.407 0.194 1.985
H -1.632 2.578 -2.615
H -0.177 -2.008 -2.868
H -0.271 -0.705 0.217
H 5.547 0.531 3.548
H 5.184 2.208 3.169
C 3.690 0.814 2.503
H -1.596 0.800 -1.031
H -2.656 2.446 -4.149
H -4.407 -2.453 0.753
C 4.016 0.586 1.162
C -2.311 1.999 -3.228
H 0.383 0.047 2.307
H 5.038 0.732 0.833
C 3.060 0.170 0.250
H 4.320 1.395 4.473
H -4.163 -0.826 -1.234
H -3.378 0.204 -3.475
H -2.924 -2.866 -0.094
H -3.971 0.741 -0.416
H -2.906 -2.696 1.687
C -3.325 -2.318 0.759
C 0.743 -0.562 -1.595
C -2.275 0.135 -1.573
H 2.092 0.781 3.929
C -0.387 -1.012 -2.475
C 0.669 -0.465 -0.265
O -2.352 -0.242 1.409
H 1.660 -0.315 -2.120
C -3.469 -0.188 -0.684
C 1.733 -0.031 0.647
C 2.372 0.612 2.897
O -1.636 -1.120 -1.815
H 3.351 -0.008 -0.776

Vibrational wavenumbers, cm⁻¹: 21, 22, 28, 37, 55, 66, 71, 88, 109, 146, 157, 166, 188, 205, 264, 283, 322, 348, 362, 380, 402, 413, 424, 479, 506, 513, 539, 611, 649, 658, 690, 714, 785, 792, 819, 840, 848, 860, 880, 931, 946, 955, 966, 975, 987, 998, 1007, 1013, 1020, 1040, 1046, 1064, 1086, 1104, 1130, 1152, 1162, 1204, 1209, 1234, 1242, 1251, 1292, 1303, 1308, 1321, 1326, 1335, 1357, 1366, 1378, 1396, 1414, 1417, 1444, 1466, 1469, 1479, 1484, 1494, 1495, 1503, 1555, 1616, 1662, 1691, 1713, 1768, 3013, 3037, 3040, 3042, 3059, 3065, 3100, 3113, 3120, 3126, 3142, 3146, 3153, 3164, 3165, 3167, 3183, 3187, 3188, 3238
Zero-point energy: 843 kJ/mol
Entropy at 298.15 K (vibrations below 60 cm^-1 counted as 60): 603.7 J/(mol K)
Rotational constants (GHz): 0.694, 0.201, 0.176